Distorted molecules, calculated positions (bohr) and forces (hartree/bohr, ±0.00018). Atoms in the order of the SMILES, hydrogens last

O=P(O)(O)C1CCCC1

Energy above the relaxed shape: 0.0302 hartree

atom	x (bohr)	y (bohr)	z (bohr)	Fx (hartree/bohr)	Fy (hartree/bohr)	Fz (hartree/bohr)
O1	-0.631	3.941	2.374	-0.0178	0.0135	0.0297
P2	1.495	3.072	0.918	-0.0114	-0.0386	-0.0644
O3	2.022	4.738	-1.526	-0.0106	0.0564	0.0031
O4	4.118	2.803	2.242	0.0044	0.0211	0.0661
C5	1.063	0.013	-0.715	0.0196	0.0179	0.0358
C6	-1.333	-0.045	-2.264	-0.0283	0.0106	-0.0111
C7	-3.171	-1.946	-0.889	0.0506	0.0233	-0.0005
C8	-1.325	-3.870	0.237	0.0324	0.0420	-0.0335
C9	0.769	-2.165	1.300	-0.0076	0.0334	0.0199
H10	1.400	6.557	-1.305	0.0160	-0.0480	-0.0046
H11	3.858	3.479	4.043	0.0125	-0.0182	-0.0437
H12	2.850	-0.133	-1.813	-0.0142	-0.0063	0.0022
H13	-0.803	-0.816	-4.091	-0.0062	0.0024	-0.0061
H14	-2.305	1.874	-2.539	0.0175	-0.0279	0.0024
H15	-4.033	-0.809	0.547	-0.0118	-0.0019	0.0121
H16	-4.470	-2.674	-2.181	-0.0242	-0.0127	-0.0164
H17	-2.108	-4.990	1.615	-0.0169	-0.0333	0.0278
H18	-0.329	-4.887	-1.288	-0.0148	-0.0068	0.0050
H19	2.604	-3.016	1.547	0.0017	-0.0092	0.0057
H20	0.155	-1.255	3.202	0.0092	-0.0177	-0.0296

FC(F)(F)[C@@H]1C=C[C@@H](Br)C=C1

Energy above the relaxed shape: 0.3242 hartree

atom	x (bohr)	y (bohr)	z (bohr)	Fx (hartree/bohr)	Fy (hartree/bohr)	Fz (hartree/bohr)
F1	-2.519	5.517	0.879	0.0249	-0.0269	-0.0045
C2	-2.278	2.948	1.329	-0.2317	0.0860	-0.0049
F3	-3.830	1.842	-0.467	-0.0124	0.0137	0.0169
F4	-3.337	2.752	3.645	-0.0041	-0.0090	-0.0057
C5	-0.159	1.777	1.193	0.1149	-0.1790	-0.0480
C6	1.081	1.963	-1.132	0.0008	-0.0311	-0.0298
C7	1.555	0.070	-2.630	-0.0631	-0.1347	0.1542
C8	1.256	-2.922	-1.921	0.0780	0.1042	0.0381
Br9	4.645	-4.297	-1.596	0.0304	-0.0081	-0.0114
C10	0.618	-2.997	0.812	0.1700	-0.4391	-0.3173
C11	-0.261	-1.381	1.681	-0.2548	0.5278	0.3821
H12	0.856	2.588	2.436	0.0869	0.0438	0.1037
H13	0.986	3.439	-2.302	0.0061	0.0810	-0.0235
H14	2.274	0.498	-4.125	0.0792	0.0366	-0.1821
H15	0.642	-4.003	-3.366	-0.0417	-0.0339	-0.0354
H16	-0.120	-4.711	1.399	0.0127	-0.0449	0.0179
H17	-0.903	-1.674	3.852	0.0039	0.0135	-0.0504

CO[SiH2]C(=O)O

Energy above the relaxed shape: 0.0373 hartree

atom	x (bohr)	y (bohr)	z (bohr)	Fx (hartree/bohr)	Fy (hartree/bohr)	Fz (hartree/bohr)
C1	3.648	-1.417	0.782	-0.1553	0.0159	0.0303
O2	2.662	0.624	-0.712	-0.0010	0.0095	-0.0062
Si3	-0.124	0.830	-1.957	-0.0056	-0.0483	0.0039
C4	-2.618	0.760	0.712	0.0030	0.0072	0.0641
O5	-2.163	0.361	3.043	-0.0190	0.0100	-0.0823
O6	-4.981	1.442	-0.139	-0.0034	-0.0114	0.0429
H7	3.502	-3.035	-0.267	0.0031	-0.0450	-0.0241
H8	5.341	-0.914	1.216	0.1071	0.0246	0.0332
H9	2.236	-1.614	2.576	0.0414	0.0023	-0.0379
H10	-0.772	-1.660	-3.456	0.0060	0.0244	0.0109
H11	-0.388	3.050	-3.498	0.0005	0.0096	-0.0037
H12	-6.121	1.397	1.411	0.0232	0.0011	-0.0311

COCC[C@H](O)[C@@H](O)c1ccc(C#N)cc1

Energy above the relaxed shape: 0.1055 hartree

atom	x (bohr)	y (bohr)	z (bohr)	Fx (hartree/bohr)	Fy (hartree/bohr)	Fz (hartree/bohr)
C1	-0.548	1.025	8.844	0.0004	0.0003	0.0003
O2	0.048	1.887	6.390	-0.0001	-0.0003	-0.0001
C3	-1.660	0.929	4.558	-0.0003	0.0005	0.0005
C4	-0.877	1.846	1.965	-0.0005	0.0004	-0.0003
C5	1.788	1.039	1.264	-0.0004	-0.0005	-0.0001
O6	3.630	2.371	2.692	0.0001	-0.0002	-0.0006
C7	2.458	1.586	-1.494	-0.0057	0.0076	-0.0019
O8	5.055	1.099	-1.879	-0.0020	-0.0015	-0.0016
C9	0.962	-0.034	-3.287	0.1094	-0.0742	0.0511
C10	1.693	-2.528	-3.731	0.0240	-0.0174	0.0097
C11	0.285	-4.063	-5.320	-0.0002	-0.0024	-0.0009
C12	-1.882	-3.105	-6.486	-0.0109	-0.0247	-0.0172
C13	-3.345	-4.691	-8.127	0.0013	-0.0048	-0.0009
N14	-4.530	-5.977	-9.443	-0.0008	0.0005	-0.0004
C15	-2.617	-0.608	-6.068	-0.0592	-0.1013	-0.0801
C16	-1.019	0.326	-4.568	-0.0779	0.2795	0.0478
H17	-2.437	1.647	9.398	-0.0001	0.0000	-0.0001
H18	-0.464	-1.037	8.943	-0.0001	-0.0001	-0.0001
H19	0.835	1.824	10.131	-0.0001	0.0001	-0.0001
H20	-1.640	-1.142	4.621	0.0000	-0.0003	0.0000
H21	-3.580	1.562	5.009	0.0006	-0.0003	-0.0003
H22	-2.217	1.074	0.600	-0.0001	0.0004	-0.0004
H23	-0.996	3.906	1.881	0.0000	-0.0007	-0.0002
H24	2.003	-1.002	1.573	0.0000	-0.0004	0.0001
H25	3.052	2.383	4.422	-0.0002	0.0000	-0.0003
H26	2.037	3.582	-1.864	-0.0011	-0.0005	-0.0010
H27	5.903	1.753	-0.406	-0.0008	-0.0001	0.0000
H28	3.395	-3.235	-2.855	0.0015	-0.0040	-0.0004
H29	0.850	-5.991	-5.674	-0.0001	0.0002	0.0001
H30	-4.280	0.126	-6.997	0.0050	0.0077	0.0064
H31	-1.737	2.856	-4.177	0.0182	-0.0635	-0.0089

COC[C@H](O)C(=O)Cc1ccc(Cl)cc1

Energy above the relaxed shape: 0.0754 hartree

atom	x (bohr)	y (bohr)	z (bohr)	Fx (hartree/bohr)	Fy (hartree/bohr)	Fz (hartree/bohr)
C1	-4.102	-4.002	-4.029	0.0822	0.0149	-0.0392
O2	-2.308	-2.830	-2.259	-0.0409	0.0203	-0.0556
C3	-1.701	-4.403	-0.430	0.0148	-0.0594	0.0914
C4	0.362	-3.327	1.532	-0.0530	0.0846	-0.1229
O5	1.327	-5.181	2.758	0.0307	-0.0545	0.0472
C6	-0.818	-1.171	3.078	0.0340	-0.0435	-0.0185
O7	-0.798	-1.551	5.314	-0.0084	0.0058	0.0338
C8	-1.704	1.127	1.819	-0.0625	0.0397	0.0327
C9	0.353	2.782	0.780	-0.0133	-0.0054	0.1115
C10	1.768	4.110	2.603	0.0412	0.0313	-0.0925
C11	3.771	5.714	1.548	-0.0516	-0.0476	0.0681
C12	4.352	5.676	-0.905	-0.0091	-0.0269	-0.0513
Cl13	6.799	7.445	-1.976	0.0156	0.0120	-0.0075
C14	3.036	4.101	-2.640	-0.0175	0.0230	0.0527
C15	0.929	2.805	-1.617	0.0358	0.0098	-0.1012
H16	-5.795	-4.448	-3.249	-0.0467	-0.0183	0.0329
H17	-3.154	-5.666	-5.035	-0.0143	0.0190	0.0195
H18	-4.439	-2.583	-5.474	0.0012	0.0017	-0.0001
H19	-3.311	-5.095	0.910	0.0132	0.0115	-0.0261
H20	-0.753	-6.163	-1.066	-0.0058	0.0056	-0.0031
H21	1.643	-2.442	0.108	0.0049	0.0001	0.0133
H22	0.910	-4.730	4.445	0.0024	-0.0078	0.0292
H23	-2.848	2.216	3.472	0.0275	-0.0211	-0.0386
H24	-3.168	0.636	0.414	0.0114	0.0012	0.0021
H25	1.460	4.009	4.521	-0.0082	-0.0012	0.0381
H26	4.884	6.611	2.908	0.0172	0.0210	0.0129
H27	3.429	4.342	-4.573	0.0024	-0.0071	-0.0212
H28	-0.282	1.819	-2.897	-0.0033	-0.0085	-0.0074

CO[C@](C)(O)c1ccncc1

Energy above the relaxed shape: 0.2205 hartree

atom	x (bohr)	y (bohr)	z (bohr)	Fx (hartree/bohr)	Fy (hartree/bohr)	Fz (hartree/bohr)
C1	-3.406	0.982	3.102	-0.0655	-0.0637	-0.0278
O2	-2.933	-1.703	1.974	0.0433	0.0461	0.0265
C3	-0.322	-1.979	1.499	0.0303	0.1326	-0.0321
C4	0.247	-4.206	0.148	0.0187	-0.0790	0.0399
O5	1.419	-1.479	3.508	-0.0137	0.0169	-0.0344
C6	0.669	0.374	-0.462	0.0189	-0.0142	-0.0176
C7	3.067	1.633	-0.418	-0.0383	0.0521	-0.0669
C8	3.729	3.655	-2.501	-0.2816	-0.2305	0.0251
N9	1.909	3.747	-4.336	0.0705	0.0726	-0.0096
C10	-0.274	2.595	-4.528	0.2549	-0.1181	0.3574
C11	-0.691	0.684	-2.698	-0.0543	0.0162	-0.0166
H12	-5.528	0.639	3.178	0.0269	0.0219	0.0062
H13	-2.629	1.331	4.890	0.0138	-0.0095	0.0257
H14	-2.917	2.527	1.911	0.0052	0.0020	-0.0196
H15	2.257	-4.426	-0.300	-0.0085	0.0063	-0.0008
H16	-0.156	-5.601	1.719	0.0036	-0.0063	-0.0231
H17	-0.942	-4.592	-1.388	-0.0152	-0.0024	-0.0209
H18	0.992	-2.483	4.855	-0.0112	-0.0328	0.0419
H19	4.060	1.536	1.221	0.0363	-0.0049	0.0429
H20	5.106	4.623	-2.370	0.1833	0.1310	0.0044
H21	-1.155	2.883	-5.778	-0.2256	0.0708	-0.3110
H22	-2.542	-0.212	-2.999	0.0083	-0.0071	0.0107